Conformers of CC(C)c1cccc(C(=O)OCC(C)(C)C)c1, computed (gas phase, atoms numbered as in the SMILES, hydrogens last, machine-learned potential, ±0.4 kJ/mol)

{"conformer": "1", "shape": "C1-C2-C4-C5 -119°; C7-C8-C9-O10 -2°; C8-C9-O11-C12 179°; C9-O11-C12-C13 180°; O11-C12-C13-C14 179°", "energy_above_the_lowest_kj_per_mol": 0.0}
{"conformer": "2", "shape": "C1-C2-C4-C5 -120°; C7-C8-C9-O10 -180°; C8-C9-O11-C12 -179°; C9-O11-C12-C13 179°; O11-C12-C13-C14 180°", "energy_above_the_lowest_kj_per_mol": 0.1}
{"conformer": "3", "shape": "C1-C2-C4-C5 61°; C7-C8-C9-O10 180°; C8-C9-O11-C12 -180°; C9-O11-C12-C13 180°; O11-C12-C13-C14 -180°", "energy_above_the_lowest_kj_per_mol": 0.5}
{"conformer": "4", "shape": "C1-C2-C4-C5 -116°; C7-C8-C9-O10 -179°; C8-C9-O11-C12 179°; C9-O11-C12-C13 -104°; O11-C12-C13-C14 63°", "energy_above_the_lowest_kj_per_mol": 1.4}
{"conformer": "5", "shape": "C1-C2-C4-C5 -66°; C7-C8-C9-O10 -1°; C8-C9-O11-C12 -178°; C9-O11-C12-C13 105°; O11-C12-C13-C14 177°", "energy_above_the_lowest_kj_per_mol": 2.0}